Vibrations of CNc1ncnc2cnnc(/N=C/c3ncnc(C(=O)OC)n3)c12, C13H11N9O2 (calculated, gas phase, harmonic)

Harmonic vibrations (cm^-1): 14, 27, 39, 43, 72, 92, 107, 114, 133, 156, 164, 167, 178, 202, 210, 220, 251, 257, 315, 327, 345, 368, 416, 456, 459, 498, 499, 536, 547, 582, 602, 613, 679, 688, 717, 733, 741, 777, 790, 833, 842, 847, 862, 894, 947, 953, 998, 1006, 1010, 1017, 1034, 1039, 1046, 1107, 1134, 1161, 1168, 1186, 1201, 1208, 1225, 1252, 1259, 1283, 1315, 1333, 1352, 1362, 1370, 1415, 1428, 1445, 1460, 1466, 1478, 1486, 1498, 1498, 1506, 1517, 1571, 1582, 1584, 1598, 1632, 1645, 1692, 1798, 3050, 3070, 3116, 3138, 3154, 3160, 3178, 3191, 3199, 3201, 3510
Zero-point energy: 667.7 kJ/mol
Entropy at 298.15 K (vibrations below 60 cm^-1 counted as 60): 620.8 J/(mol K)
Rotational constants (GHz): 0.450, 0.134, 0.104